Conformers of CC(C)(CF)c1cccnn1 (computed, isolated molecules, atoms numbered as in the SMILES, hydrogens last, machine-learned potential, ±0.1 kcal/mol):

| conformer | shape | ΔE (kcal/mol) |
| --- | --- | --- |
| 1 | C1-C2-C4-F5 -60°; C1-C2-C6-C7 61° | 0.00 |
| 2 | C1-C2-C4-F5 -175°; C1-C2-C6-C7 -122° | 0.12 |
| 3 | C1-C2-C4-F5 60°; C1-C2-C6-C7 120° | 1.67 |